Tautomers (computed, isolated molecules, 298.15 K, machine-learned potential, ±0.018 eV)

tautomer A: tautomer B | ΔH (A to B) (eV) | ΔG (A to B) (eV) | B at equilibrium (%)
N#CC1CC(F)C(=O)O1: N#CC1CC(F)=C(O)O1 | 1.144 | 1.128 | <1
[N-]=[N+]=CC(=O)CCCO: [N-]=[N+]=CC(O)=CCCO | 0.602 | 0.598 | <1
[N-]=[N+]=NC(=O)CBr: [N-]=[N+]=NC(O)=CBr | 0.722 | 0.735 | <1
[N-]=[N+]=NCC(=O)OCO: [N-]=[N+]=NC=C(O)OCO | 0.997 | 0.984 | <1